Computed bond strengths (gas phase, 298.15 K, machine-learned potential, ±2 kJ/mol)

**CC=C[SiH3]**

bond: radicals formed; bond dissociation enthalpy (kJ/mol)
C-C: methyl radical ([CH3]) + [CH]=C[SiH3]; 414.8
C-Si: [CH]=CC + [SiH3]; 408.7
C-H: [CH2]C=C[SiH3] + hydrogen atom ([H]); 364.3
C-H: C[C]=C[SiH3] + hydrogen atom ([H]); 444.0
C-H: CC=[C][SiH3] + hydrogen atom ([H]); 433.6
Si-H: CC=C[SiH2] + hydrogen atom ([H]); 378.1

**CCNS(=O)(=O)c1cccc(C#N)c1**

C-C: methyl radical ([CH3]) + [CH2]NS(=O)(=O)c1cccc(C#N)c1; 359.6
C-N: ethyl radical ([CH2]C) + N#Cc1cccc(S([NH])(=O)=O)c1; 377.4
N-S: CC[NH] + N#Cc1cccc([S](=O)=O)c1; 315.7
C-S: CCN[S](=O)=O + N#Cc1c[c]ccc1; 350.1
C-C: CCNS(=O)(=O)c1c[c]ccc1 + [C]#N; 553.7
C-H: [CH2]CNS(=O)(=O)c1cccc(C#N)c1 + hydrogen atom ([H]); 428.0
C-H: C[CH]NS(=O)(=O)c1cccc(C#N)c1 + hydrogen atom ([H]); 395.1
N-H: CC[N]S(=O)(=O)c1cccc(C#N)c1 + hydrogen atom ([H]); 425.8
C-H: CCNS(=O)(=O)c1[c]ccc(C#N)c1 + hydrogen atom ([H]); 480.2
C-H: CCNS(=O)(=O)c1c[c]cc(C#N)c1 + hydrogen atom ([H]); 476.2
C-H: CCNS(=O)(=O)c1cc[c]c(C#N)c1 + hydrogen atom ([H]); 480.9
C-H: CCNS(=O)(=O)c1[c]c(C#N)ccc1 + hydrogen atom ([H]); 484.9

**CC(=O)Oc1cccc(C(=O)OCF)c1**

C-C: methyl radical ([CH3]) + O=[C]Oc1cccc(C(=O)OCF)c1; 392.5
C-O: acetyl radical (C[C]=O) + [O]c1cccc(C(=O)OCF)c1; 324.2
C-O: CC([O])=O + O=C(OCF)c1c[c]ccc1; 418.6
C-C: CC(=O)Oc1c[c]ccc1 + O=[C]OCF; 450.6
C-O: CC(=O)Oc1cccc([C]=O)c1 + [O]CF; 397.4
C-O: CC(=O)Oc1cccc(C([O])=O)c1 + [CH2]F; 393.1
C-F: [CH2]OC(=O)c1cccc(OC(C)=O)c1 + fluorine atom ([F]); 479.5
C-H: [CH2]C(=O)Oc1cccc(C(=O)OCF)c1 + hydrogen atom ([H]); 412.2
C-H: CC(=O)Oc1[c]ccc(C(=O)OCF)c1 + hydrogen atom ([H]); 476.3
C-H: CC(=O)Oc1c[c]cc(C(=O)OCF)c1 + hydrogen atom ([H]); 474.2
C-H: CC(=O)Oc1cc[c]c(C(=O)OCF)c1 + hydrogen atom ([H]); 479.0
C-H: CC(=O)Oc1cccc(C(=O)O[CH]F)c1 + hydrogen atom ([H]); 424.0
C-H: CC(=O)Oc1[c]c(C(=O)OCF)ccc1 + hydrogen atom ([H]); 480.2